Conformers (computed, isolated molecules, atoms numbered as in the SMILES, hydrogens last, ±0.4 kJ/mol):

**c1nc(CN[C@@H]2CCCCN2)no1**

conformer: shape | energy above the lowest (kJ/mol)
- 1: N2-C3-C4-N5 52°; C3-C4-N5-C6 -173°; C4-N5-C6-C7 -177°; N5 on C6 equatorial | 0.0
- 2: N2-C3-C4-N5 80°; C3-C4-N5-C6 -57°; C4-N5-C6-C7 -62°; N5 on C6 equatorial | 0.6
- 3: N2-C3-C4-N5 -51°; C3-C4-N5-C6 162°; C4-N5-C6-C7 64°; N5 on C6 equatorial | 1.6
- 4: N2-C3-C4-N5 -65°; C3-C4-N5-C6 -69°; C4-N5-C6-C7 -64°; N5 on C6 equatorial | 2.1
- 5: N2-C3-C4-N5 -165°; C3-C4-N5-C6 87°; C4-N5-C6-C7 -66°; N5 on C6 equatorial | 3.1

**CP(C)N1C[C@@H](N)CC[C@@H]1CC(=O)[C@@H]1CNCN[C@@H]1OC(F)(F)F**

- 1: C1-P2-N4-C5 -49°; C5-C6-N7-H34 68°; C9-C10-C11-C12 -64°; C10-C11-C12-O13 32°; C11-C12-C14-C15 18°; P2 on N4 equatorial; N7 on C6 equatorial; C11 on C10 equatorial; C12 on C14 equatorial; O20 on C19 axial | 0.0
- 2: C1-P2-N4-C5 -95°; C5-C6-N7-H34 171°; C9-C10-C11-C12 72°; C10-C11-C12-O13 10°; C11-C12-C14-C15 -134° | 4.2
- 3: C1-P2-N4-C5 -43°; C5-C6-N7-H34 -175°; C9-C10-C11-C12 164°; C10-C11-C12-O13 -34°; C11-C12-C14-C15 -155° | 4.7
- 4: C1-P2-N4-C5 108°; C5-C6-N7-H34 175°; C9-C10-C11-C12 67°; C10-C11-C12-O13 -97°; C11-C12-C14-C15 -174°; P2 on N4 axial; N7 on C6 equatorial; C11 on C10 equatorial; C12 on C14 equatorial; O20 on C19 axial | 15.6
- 5: C1-P2-N4-C5 -72°; C5-C6-N7-H34 -174°; C9-C10-C11-C12 176°; C10-C11-C12-O13 110°; C11-C12-C14-C15 92° | 24.5

**CP(C)N1C[C@@H](N)CC[C@H]1CC(=O)[C@@H]1CNCN[C@@H]1OC(F)(F)F**

- 1: C1-P2-N4-C5 113°; C5-C6-N7-H34 174°; C9-C10-C11-C12 -70°; C10-C11-C12-O13 102°; C11-C12-C14-C15 -116°; P2 on N4 axial; N7 on C6 equatorial; C11 on C10 axial; C12 on C14 axial; O20 on C19 equatorial; hydrogen bond N18-H···O13 2.27 Å | 0.0
- 2: C1-P2-N4-C5 134°; C5-C6-N7-H34 -58°; C9-C10-C11-C12 -78°; C10-C11-C12-O13 0°; C11-C12-C14-C15 -129°; P2 on N4 equatorial; N7 on C6 equatorial; C11 on C10 axial; C12 on C14 axial; O20 on C19 equatorial | 2.6
- 3: C1-P2-N4-C5 44°; C5-C6-N7-H34 169°; C9-C10-C11-C12 -62°; C10-C11-C12-O13 79°; C11-C12-C14-C15 -173°; hydrogen bond N16-H···O13 2.29 Å | 37.3

**CP(C)N1C[C@@H](N)CC[C@H]1CC(=O)[C@H]1CNCN[C@@H]1OC(F)(F)F**

- 1: C1-P2-N4-C5 106°; C5-C6-N7-H34 -175°; C9-C10-C11-C12 69°; C10-C11-C12-O13 -87°; C11-C12-C14-C15 78° | 0.0
- 2: C1-P2-N4-C5 -141°; C5-C6-N7-H34 61°; C9-C10-C11-C12 -66°; C10-C11-C12-O13 109°; C11-C12-C14-C15 123°; P2 on N4 equatorial; N7 on C6 equatorial; C11 on C10 axial; C12 on C14 equatorial; O20 on C19 equatorial | 0.4
- 3: C1-P2-N4-C5 56°; C5-C6-N7-H34 -173°; C9-C10-C11-C12 -63°; C10-C11-C12-O13 110°; C11-C12-C14-C15 108° | 5.9
- 4: C1-P2-N4-C5 -60°; C5-C6-N7-H34 69°; C9-C10-C11-C12 -73°; C10-C11-C12-O13 -7°; C11-C12-C14-C15 124° | 8.2
- 5: C1-P2-N4-C5 38°; C5-C6-N7-H34 -59°; C9-C10-C11-C12 -177°; C10-C11-C12-O13 -139°; C11-C12-C14-C15 68° | 9.1

**CC[C@@]12CCCC[C@@]1(CC)NCC2**

- 1: C1-C2-C3-C4 52°; C7-C8-C9-C10 59°; C2 on C3 axial; C13 on C3 equatorial; C9 on C8 axial; N11 on C8 equatorial | 0.0
- 2: C1-C2-C3-C4 53°; C7-C8-C9-C10 69°; C2 on C3 axial; C13 on C3 equatorial; C9 on C8 axial; N11 on C8 equatorial | 3.1
- 3: C1-C2-C3-C4 176°; C7-C8-C9-C10 63°; C2 on C3 axial; C13 on C3 equatorial; C9 on C8 axial; N11 on C8 equatorial | 12.0
- 4: C1-C2-C3-C4 56°; C7-C8-C9-C10 174°; C2 on C3 axial; C13 on C3 equatorial; C9 on C8 axial; N11 on C8 equatorial | 18.2
- 5: C1-C2-C3-C4 -28°; C7-C8-C9-C10 55°; C2 on C3 axial; C13 on C3 equatorial; C9 on C8 axial; N11 on C8 equatorial | 25.7

**CC[C@@]12CCCC[C@]1(CC)NCC2**

- 1: C1-C2-C3-C4 53°; C7-C8-C9-C10 -64°; C2 on C3 axial; C13 on C3 equatorial; C9 on C8 equatorial; N11 on C8 axial | 0.0
- 2: C1-C2-C3-C4 56°; C7-C8-C9-C10 -170°; C2 on C3 axial; C13 on C3 equatorial; C9 on C8 equatorial; N11 on C8 axial | 7.3
- 3: C1-C2-C3-C4 56°; C7-C8-C9-C10 39°; C2 on C3 axial; C13 on C3 equatorial; C9 on C8 equatorial; N11 on C8 axial | 9.7
- 4: C1-C2-C3-C4 -58°; C7-C8-C9-C10 -166°; C2 on C3 axial; C13 on C3 equatorial; C9 on C8 equatorial; N11 on C8 axial | 14.6